**Bond dissociation enthalpies (computed, gas phase, 298.15 K, ±0.02 eV)**

CSc1cccc(C(=O)CF)c1:

bond,radicals formed,bond dissociation enthalpy (eV)
C-S,[CH3] + O=C(CF)c1cccc([S])c1,2.975
C-C,CSc1cccc([C]=O)c1 + [CH2]F,3.544
C-S,C[S] + O=C(CF)c1c[c]ccc1,3.768
C-H,CSc1cccc(C(=O)[CH]F)c1 + [H],3.934
C-H,[CH2]Sc1cccc(C(=O)CF)c1 + [H],4.103
C-C,CSc1c[c]ccc1 + O=[C]CF,4.240
C-F,[CH2]C(=O)c1cccc(SC)c1 + [F],4.444
C-H,CSc1[c]c(C(=O)CF)ccc1 + [H],4.855
C-H,CSc1cc[c]c(C(=O)CF)c1 + [H],4.869
C-H,CSc1[c]ccc(C(=O)CF)c1 + [H],4.895
C-H,CSc1c[c]cc(C(=O)CF)c1 + [H],4.899

CSc1cccc(C(=O)CO)c1:

bond,radicals formed,bond dissociation enthalpy (eV)
C-S,[CH3] + O=C(CO)c1cccc([S])c1,2.981
C-H,CSc1cccc(C(=O)[CH]O)c1 + [H],3.492
C-C,CSc1cccc([C]=O)c1 + [CH2]O,3.603
C-S,C[S] + O=C(CO)c1c[c]ccc1,3.773
C-O,[CH2]C(=O)c1cccc(SC)c1 + [OH],3.920
C-H,[CH2]Sc1cccc(C(=O)CO)c1 + [H],4.106
C-C,CSc1c[c]ccc1 + O=[C]CO,4.385
O-H,CSc1cccc(C(=O)C[O])c1 + [H],4.746
C-H,CSc1[c]c(C(=O)CO)ccc1 + [H],4.856
C-H,CSc1cc[c]c(C(=O)CO)c1 + [H],4.892
C-H,CSc1[c]ccc(C(=O)CO)c1 + [H],4.898
C-H,CSc1c[c]cc(C(=O)CO)c1 + [H],4.903

CSc1cccc(C(=O)CS(C)(=O)=O)c1:

bond,radicals formed,bond dissociation enthalpy (eV)
C-S,[CH2]C(=O)c1cccc(SC)c1 + C[S](=O)=O,2.830
C-S,[CH3] + CS(=O)(=O)CC(=O)c1cccc([S])c1,3.011
C-S,CSc1cccc(C(=O)C[S](=O)=O)c1 + [CH3],3.230
C-C,CSc1cccc([C]=O)c1 + [CH2]S(C)(=O)=O,3.735
C-S,C[S] + CS(=O)(=O)CC(=O)c1c[c]ccc1,3.789
C-H,[CH2]Sc1cccc(C(=O)CS(C)(=O)=O)c1 + [H],4.087
C-H,CSc1cccc(C(=O)[CH]S(C)(=O)=O)c1 + [H],4.301
C-C,CSc1c[c]ccc1 + CS(=O)(=O)C[C]=O,4.401
C-H,[CH2]S(=O)(=O)CC(=O)c1cccc(SC)c1 + [H],4.537
C-H,CSc1[c]c(C(=O)CS(C)(=O)=O)ccc1 + [H],4.835
C-H,CSc1c[c]cc(C(=O)CS(C)(=O)=O)c1 + [H],4.894
C-H,CSc1cc[c]c(C(=O)CS(C)(=O)=O)c1 + [H],4.910
C-H,CSc1[c]ccc(C(=O)CS(C)(=O)=O)c1 + [H],4.920

CSc1cccc(C(=O)C[N+](=O)[O-])c1:

bond,radicals formed,bond dissociation enthalpy (eV)
C-N,[CH2]C(=O)c1cccc(SC)c1 + O=[N+][O-],2.215
C-S,[CH3] + O=C(C[N+](=O)[O-])c1cccc([S])c1,3.010
C-C,CSc1cccc([C]=O)c1 + [CH2][N+](=O)[O-],3.473
C-S,C[S] + O=C(C[N+](=O)[O-])c1c[c]ccc1,3.787
C-H,[CH2]Sc1cccc(C(=O)C[N+](=O)[O-])c1 + [H],4.118
C-H,CSc1cccc(C(=O)[CH][N+](=O)[O-])c1 + [H],4.220
C-C,CSc1c[c]ccc1 + O=[C]C[N+](=O)[O-],4.321
C-H,CSc1[c]c(C(=O)C[N+](=O)[O-])ccc1 + [H],4.824
C-H,CSc1cc[c]c(C(=O)C[N+](=O)[O-])c1 + [H],4.872
C-H,CSc1c[c]cc(C(=O)C[N+](=O)[O-])c1 + [H],4.900
C-H,CSc1[c]ccc(C(=O)C[N+](=O)[O-])c1 + [H],4.925

CSc1cccc(C(=O)Cc2ccccc2)c1:

bond,radicals formed,bond dissociation enthalpy (eV)
C-S,[CH3] + O=C(Cc1ccccc1)c1cccc([S])c1,2.955
C-C,CSc1cccc([C]=O)c1 + [CH2]c1ccccc1,3.130
C-H,CSc1cccc(C(=O)[CH]c2ccccc2)c1 + [H],3.650
C-S,C[S] + O=C(Cc1ccccc1)c1c[c]ccc1,3.774
C-H,[CH2]Sc1cccc(C(=O)Cc2ccccc2)c1 + [H],4.065
C-C,[CH2]C(=O)c1cccc(SC)c1 + [c]1ccccc1,4.213
C-C,CSc1c[c]ccc1 + O=[C]Cc1ccccc1,4.286
C-H,CSc1[c]c(C(=O)Cc2ccccc2)ccc1 + [H],4.813
C-H,CSc1cc[c]c(C(=O)Cc2ccccc2)c1 + [H],4.874
C-H,CSc1cccc(C(=O)Cc2[c]cccc2)c1 + [H],4.875
C-H,CSc1cccc(C(=O)Cc2c[c]ccc2)c1 + [H],4.878
C-H,CSc1c[c]cc(C(=O)Cc2ccccc2)c1 + [H],4.881
C-H,CSc1cccc(C(=O)Cc2cc[c]cc2)c1 + [H],4.900
C-H,CSc1[c]ccc(C(=O)Cc2ccccc2)c1 + [H],4.905

Cc1cccc(C(=O)CBr)c1:

bond,radicals formed,bond dissociation enthalpy (eV)
C-Br,[CH2]C(=O)c1cccc(C)c1 + [Br],2.721
C-C,Cc1cccc([C]=O)c1 + [CH2]Br,3.520
C-H,[CH2]c1cccc(C(=O)CBr)c1 + [H],3.900
C-H,Cc1cccc(C(=O)[CH]Br)c1 + [H],3.983
C-C,Cc1c[c]ccc1 + O=[C]CBr,4.217
C-C,[CH3] + O=C(CBr)c1c[c]ccc1,4.494
C-H,Cc1[c]c(C(=O)CBr)ccc1 + [H],4.847
C-H,Cc1cc[c]c(C(=O)CBr)c1 + [H],4.866
C-H,Cc1[c]ccc(C(=O)CBr)c1 + [H],4.888
C-H,Cc1c[c]cc(C(=O)CBr)c1 + [H],4.891

Cc1cccc(C(=O)CC#N)c1:

bond,radicals formed,bond dissociation enthalpy (eV)
C-C,Cc1cccc([C]=O)c1 + [CH2]C#N,3.232
C-H,[CH2]c1cccc(C(=O)CC#N)c1 + [H],3.905
C-H,Cc1cccc(C(=O)[CH]C#N)c1 + [H],3.926
C-C,Cc1c[c]ccc1 + N#CC[C]=O,4.341
C-C,[CH3] + N#CCC(=O)c1c[c]ccc1,4.505
C-H,Cc1[c]c(C(=O)CC#N)ccc1 + [H],4.840
C-H,Cc1cc[c]c(C(=O)CC#N)c1 + [H],4.870
C-C,[CH2]C(=O)c1cccc(C)c1 + [C]#N,4.879
C-H,Cc1[c]ccc(C(=O)CC#N)c1 + [H],4.888
C-H,Cc1c[c]cc(C(=O)CC#N)c1 + [H],4.895

Cc1cccc(C(=O)CC(C)(C)C)c1:

bond,radicals formed,bond dissociation enthalpy (eV)
C-C,[CH2]C(=O)c1cccc(C)c1 + C[C](C)C,3.496
C-C,Cc1cccc([C]=O)c1 + [CH2]C(C)(C)C,3.622
C-C,C[C](C)CC(=O)c1cccc(C)c1 + [CH3],3.725
C-H,[CH2]c1cccc(C(=O)CC(C)(C)C)c1 + [H],3.895
C-H,Cc1cccc(C(=O)[CH]C(C)(C)C)c1 + [H],4.009
C-C,Cc1c[c]ccc1 + CC(C)(C)C[C]=O,4.187
C-H,[CH2]C(C)(C)CC(=O)c1cccc(C)c1 + [H],4.440
C-C,[CH3] + CC(C)(C)CC(=O)c1c[c]ccc1,4.480
C-H,Cc1[c]c(C(=O)CC(C)(C)C)ccc1 + [H],4.822
C-H,Cc1cc[c]c(C(=O)CC(C)(C)C)c1 + [H],4.841
C-H,Cc1c[c]cc(C(=O)CC(C)(C)C)c1 + [H],4.883
C-H,Cc1[c]ccc(C(=O)CC(C)(C)C)c1 + [H],4.885